# Computed bonds broken and formed (isolated molecules, 298.15 K, bond dissociation enthalpies in kJ/mol, ±1.9 kJ/mol)

N#CCCN + CCl -> CC(C#N)CN + Cl
Broken: C-H in N#CCCN 390.7, C-Cl in CCl 349.7
Formed: C-C in CC(C#N)CN 346.3, H-Cl in Cl 431.1
ΔH = 740.4 - 777.4 = -37.0 kJ/mol

O=C(C=CO)CS + N -> NC(=O)CS + C=CO
Broken: C-C in O=C(C=CO)CS 449.9, N-H in N 448.6
Formed: C-N in NC(=O)CS 417.1, C-H in C=CO 473.3
ΔH = 898.5 - 890.4 = 8.1 kJ/mol